Computed enthalpies of homolysis (gas phase, 298.15 K, from a machine-learned potential, ±2 kJ/mol):

OC(CCl)CC(F)(F)F

bond: radicals formed; enthalpy of homolysis (kJ/mol)
C-O: [OH] (hydroxyl radical) + FC(F)(F)C[CH]CCl; 396
C-C: O[CH]CC(F)(F)F + [CH2]Cl; 357
C-Cl: [CH2]C(O)CC(F)(F)F + [Cl] (chlorine atom); 359
C-C: O[CH]CCl + [CH2]C(F)(F)F; 365
C-C: [CH2]C(O)CCl + F[C](F)F; 419
C-F: OC(CCl)C[C](F)F + [F] (fluorine atom); 531
O-H: [O]C(CCl)CC(F)(F)F + [H] (hydrogen atom); 457
C-H: O[C](CCl)CC(F)(F)F + [H] (hydrogen atom); 392
C-H: OC([CH]Cl)CC(F)(F)F + [H] (hydrogen atom); 417
C-H: OC([CH]C(F)(F)F)CCl + [H] (hydrogen atom); 430

OC(CCl)CC1CC1

C-O: [OH] (hydroxyl radical) + ClC[CH]CC1CC1; 399
C-C: O[CH]CC1CC1 + [CH2]Cl; 361
C-Cl: [CH2]C(O)CC1CC1 + [Cl] (chlorine atom); 362
C-C: O[CH]CCl + [CH2]C1CC1; 349
C-C: [CH2]C(O)CCl + [CH]1CC1; 416
O-H: [O]C(CCl)CC1CC1 + [H] (hydrogen atom); 449
C-H: O[C](CCl)CC1CC1 + [H] (hydrogen atom); 390
C-H: OC([CH]Cl)CC1CC1 + [H] (hydrogen atom); 416
C-H: OC([CH]C1CC1)CCl + [H] (hydrogen atom); 409
C-H: OC(CCl)C[C]1CC1 + [H] (hydrogen atom); 445
C-H: OC(CCl)CC1[CH]C1 + [H] (hydrogen atom); 455

OC(CF)CC(F)(F)F

C-O: [OH] (hydroxyl radical) + FC[CH]CC(F)(F)F; 400
C-C: O[CH]CC(F)(F)F + [CH2]F; 369
C-F: [CH2]C(O)CC(F)(F)F + [F] (fluorine atom); 475
C-C: O[CH]CF + [CH2]C(F)(F)F; 369
C-C: [CH2]C(O)CF + F[C](F)F; 419
C-F: OC(CF)C[C](F)F + [F] (fluorine atom); 531
O-H: [O]C(CF)CC(F)(F)F + [H] (hydrogen atom); 456
C-H: O[C](CF)CC(F)(F)F + [H] (hydrogen atom); 393
C-H: OC([CH]F)CC(F)(F)F + [H] (hydrogen atom); 424
C-H: OC([CH]C(F)(F)F)CF + [H] (hydrogen atom); 431

OC(CF)CC1CC1

C-O: [OH] (hydroxyl radical) + FC[CH]CC1CC1; 405
C-C: O[CH]CC1CC1 + [CH2]F; 372
C-F: [CH2]C(O)CC1CC1 + [F] (fluorine atom); 477
C-C: O[CH]CF + [CH2]C1CC1; 353
C-C: [CH2]C(O)CF + [CH]1CC1; 416
O-H: [O]C(CF)CC1CC1 + [H] (hydrogen atom); 450
C-H: O[C](CF)CC1CC1 + [H] (hydrogen atom); 396
C-H: OC([CH]F)CC1CC1 + [H] (hydrogen atom); 423
C-H: OC([CH]C1CC1)CF + [H] (hydrogen atom); 410
C-H: OC(CF)C[C]1CC1 + [H] (hydrogen atom); 444
C-H: OC(CF)CC1[CH]C1 + [H] (hydrogen atom); 455